**Computed bonds broken and formed (isolated molecules, 298.15 K, bond dissociation enthalpies in kJ/mol, ±2 kJ/mol)**

N#CC1CCOC1=O + hydrogen fluoride (F) → N#CC1CC(F)OC1=O + hydrogen ([H][H]): ΔH 53 kJ/mol
  broken: C-H in N#CC1CCOC1=O 409, F-H in hydrogen fluoride (F) 570
  formed: C-F in N#CC1CC(F)OC1=O 491, H-H in hydrogen ([H][H]) 435

N#CC1COC(=O)C1 + chloromethane (CCl) → acetonitrile (CC#N) + O=C1CC(Cl)CO1: ΔH -21 kJ/mol
  broken: C-C in N#CC1COC(=O)C1 484, C-Cl in chloromethane (CCl) 350
  formed: C-C in acetonitrile (CC#N) 512, C-Cl in O=C1CC(Cl)CO1 343